# Conformers of CSC[C@@H](F)c1ccc(C#N)cc1, calculated (isolated molecules, atoms numbered as in the SMILES, hydrogens last, ±0.1 kcal/mol)

{"conformer": "1", "shape": "C1-S2-C3-C4 93°; S2-C3-C4-F5 175°; C3-C4-C6-C7 98°", "energy_above_the_lowest_kcal_per_mol": 0.00}
{"conformer": "2", "shape": "C1-S2-C3-C4 -78°; S2-C3-C4-F5 67°; C3-C4-C6-C7 87°", "energy_above_the_lowest_kcal_per_mol": 0.67}
{"conformer": "3", "shape": "C1-S2-C3-C4 -93°; S2-C3-C4-F5 -65°; C3-C4-C6-C7 81°", "energy_above_the_lowest_kcal_per_mol": 0.84}
{"conformer": "4", "shape": "C1-S2-C3-C4 -78°; S2-C3-C4-F5 168°; C3-C4-C6-C7 93°", "energy_above_the_lowest_kcal_per_mol": 0.91}
{"conformer": "5", "shape": "C1-S2-C3-C4 82°; S2-C3-C4-F5 -64°; C3-C4-C6-C7 -100°", "energy_above_the_lowest_kcal_per_mol": 1.02}